## Computed conformers (gas phase, atoms numbered as in the SMILES, hydrogens last, ±0.4 kJ/mol)

### CC(=O)Nc1cncc(C#N)c1

| conformer | shape | relative energy (kJ/mol) |
| --- | --- | --- |
| 1 | C1-C2-N4-C5 177°; C2-N4-C5-C6 -178° | 0.0 |
| 2 | C1-C2-N4-C5 178°; C2-N4-C5-C6 1° | 4.7 |
| 3 | C1-C2-N4-C5 0°; C2-N4-C5-C6 -180° | 19.0 |
| 4 | C1-C2-N4-C5 -1°; C2-N4-C5-C6 0° | 22.0 |

### CC(=O)OCOC(=N)CS(C)(=O)=O

| conformer | shape | relative energy (kJ/mol) |
| --- | --- | --- |
| 1 | C1-C2-O4-C5 -179°; C2-O4-C5-O6 77°; O4-C5-O6-C7 -162°; C5-O6-C7-N8 -8°; O6-C7-C9-S10 -115° | 0.0 |
| 2 | C1-C2-O4-C5 -172°; C2-O4-C5-O6 72°; O4-C5-O6-C7 63°; C5-O6-C7-N8 14°; O6-C7-C9-S10 67° | 3.7 |
| 3 | C1-C2-O4-C5 179°; C2-O4-C5-O6 78°; O4-C5-O6-C7 78°; C5-O6-C7-N8 5°; O6-C7-C9-S10 109° | 4.0 |
| 4 | C1-C2-O4-C5 178°; C2-O4-C5-O6 -82°; O4-C5-O6-C7 -81°; C5-O6-C7-N8 -4°; O6-C7-C9-S10 135°; hydrogen bond N8-H···O13 2.21 Å | 6.0 |
| 5 | C1-C2-O4-C5 -178°; C2-O4-C5-O6 81°; O4-C5-O6-C7 -178°; C5-O6-C7-N8 -5°; O6-C7-C9-S10 133°; hydrogen bond N8-H···O13 2.25 Å | 6.5 |

### CC(=O)Oc1c[nH]c2cc(F)ccc12

| conformer | shape | relative energy (kJ/mol) |
| --- | --- | --- |
| 1 | C1-C2-O4-C5 -180°; C2-O4-C5-C6 2° | 0.0 |
| 2 | C1-C2-O4-C5 -179°; C2-O4-C5-C6 121° | 6.9 |
| 3 | C1-C2-O4-C5 -5°; C2-O4-C5-C6 104° | 20.1 |

### C=CCNC(=S)NC(F)(F)F

| conformer | shape | relative energy (kJ/mol) |
| --- | --- | --- |
| 1 | C1-C2-C3-N4 118°; C2-C3-N4-C5 164°; C3-N4-C5-S6 0°; N4-C5-N7-C8 31°; C5-N7-C8-F9 51° | 0.0 |
| 2 | C1-C2-C3-N4 118°; C2-C3-N4-C5 167°; C3-N4-C5-S6 -2°; N4-C5-N7-C8 -28°; C5-N7-C8-F9 -173° | 1.3 |
| 3 | C1-C2-C3-N4 -13°; C2-C3-N4-C5 155°; C3-N4-C5-S6 0°; N4-C5-N7-C8 33°; C5-N7-C8-F9 -70° | 1.5 |
| 4 | C1-C2-C3-N4 -115°; C2-C3-N4-C5 88°; C3-N4-C5-S6 2°; N4-C5-N7-C8 -30°; C5-N7-C8-F9 -171° | 3.8 |
| 5 | C1-C2-C3-N4 3°; C2-C3-N4-C5 81°; C3-N4-C5-S6 168°; N4-C5-N7-C8 -175°; C5-N7-C8-F9 178° | 13.5 |

### O=C(O)c1c(CNc2ccc3[nH]nnc3n2)ccc2c1CC2

| conformer | shape | relative energy (kJ/mol) |
| --- | --- | --- |
| 1 | O1-C2-O3-H23 0°; O1-C2-C4-C5 -13°; C4-C5-C6-N7 75°; C5-C6-N7-C8 73°; C6-N7-C8-C9 -168°; hydrogen bond N7-H···O1 2.16 Å | 0.0 |
| 2 | O1-C2-O3-H23 -2°; O1-C2-C4-C5 168°; C4-C5-C6-N7 78°; C5-C6-N7-C8 76°; C6-N7-C8-C9 -167° | 12.6 |
| 3 | O1-C2-O3-H23 174°; O1-C2-C4-C5 132°; C4-C5-C6-N7 125°; C5-C6-N7-C8 -61°; C6-N7-C8-C9 168°; hydrogen bond O3-H···N16 1.82 Å | 12.9 |
| 4 | O1-C2-O3-H23 -1°; O1-C2-C4-C5 0°; C4-C5-C6-N7 66°; C5-C6-N7-C8 59°; C6-N7-C8-C9 33°; hydrogen bond N7-H···O1 2.16 Å | 14.5 |
| 5 | O1-C2-O3-H23 0°; O1-C2-C4-C5 -8°; C4-C5-C6-N7 -177°; C5-C6-N7-C8 86°; C6-N7-C8-C9 169° | 17.9 |

### NC/C=C/[C@@H]1C[C@@H]1CC(=O)O

| conformer | shape | relative energy (kJ/mol) |
| --- | --- | --- |
| 1 | H12-N1-C2-C3 -159°; N1-C2-C3-C4 -98°; C3-C4-C5-C6 -19°; C6-C7-C8-C9 -56°; C7-C8-C9-O10 -104°; hydrogen bond N1-H···O10 2.20 Å; hydrogen bond O11-H···N1 1.96 Å | 0.0 |
| 2 | H12-N1-C2-C3 51°; N1-C2-C3-C4 101°; C3-C4-C5-C6 179°; C6-C7-C8-C9 -124°; C7-C8-C9-O10 -50°; hydrogen bond O11-H···N1 1.85 Å | 0.8 |
| 3 | H12-N1-C2-C3 174°; N1-C2-C3-C4 110°; C3-C4-C5-C6 -178°; C6-C7-C8-C9 -131°; C7-C8-C9-O10 141° | 5.2 |
| 4 | H12-N1-C2-C3 173°; N1-C2-C3-C4 -97°; C3-C4-C5-C6 -6°; C6-C7-C8-C9 -148°; C7-C8-C9-O10 -60°; hydrogen bond O11-H···N1 1.91 Å | 6.8 |
| 5 | H12-N1-C2-C3 -51°; N1-C2-C3-C4 117°; C3-C4-C5-C6 -154°; C6-C7-C8-C9 -151°; C7-C8-C9-O10 -16° | 8.6 |